**Computed bonds broken and formed (gas phase, 298.15 K, bond dissociation enthalpies in kJ/mol, ±3 kJ/mol)**

Cc1nc(SCC=O)cnc1NO + CCl -> CSc1cnc(NO)c(C)n1 + O=CCCl; broken S-C in Cc1nc(SCC=O)cnc1NO 256, C-Cl in CCl 350; formed S-C in CSc1cnc(NO)c(C)n1 285, C-Cl in O=CCCl 312; ΔH 606 - 597 = 9 kJ/mol

COCC(COC(F)(F)F)OC(C)=O + C -> COC(F)(F)F + COCC(C)OC(C)=O; broken O-C in COCC(COC(F)(F)F)OC(C)=O 417, C-H in C 438; formed O-C in COC(F)(F)F 407, C-H in COCC(C)OC(C)=O 431; ΔH 855 - 838 = 17 kJ/mol